# Isomers of C5H9NSi, calculated (gas phase, 298.15 K, from a machine-learned potential, ±0.7 kJ/mol)

isomer: ΔH relative to the lowest isomer listed (kJ/mol)
- C#CC[C@H]1C[N@]1[SiH3]: 0.0
- C#CC[C@H]1C[N@@]1[SiH3]: 6.9